Computed heats of reaction (gas phase, 298.15 K, ±1.1 kcal/mol):

| reaction | reaction enthalpy (kcal/mol) | Gibbs energy of reaction (kcal/mol) | log10 K |
| --- | --- | --- | --- |
| Oc1cc(CSc2ccccc2Cl)cc2nncnc12 + OO → O=S(Cc1cc(O)c2ncnnc2c1)c1ccccc1Cl + O | -51.5 | -50.0 | 36.6 |
| Oc1cc(CSc2ccccc2Cl)cc2nncnc12 + O[N+](=O)[O-] → O=[N+]([O-])c1nnc2cc(CSc3ccccc3Cl)cc(O)c2n1 + O | -22.5 | -21.0 | 15.4 |
| Oc1cc(CSc2ccccc2Cl)cc2nncnc12 + ClCl → Oc1cc(CSc2cccc(Cl)c2Cl)cc2nncnc12 + Cl | -26.7 | -26.0 | 19.0 |
| Oc1cc(CSc2ccccc2Cl)cc2nncnc12 + ClCl → Oc1cc(CSc2ccc(Cl)cc2Cl)cc2nncnc12 + Cl | -28.5 | -27.7 | 20.3 |